Bond lengths and angles (calculated, isolated molecules, atoms numbered as in the SMILES, hydrogens last)

CSc1nc([C@@H](O)[C@H](F)CC(C)(C)c2conn2)ncc1P(C)C

bond	length (Å)
C1-S2	1.800
S2-C3	1.747
C3:N4	1.329
N4:C5	1.336
C5-C6	1.511
C6-O7	1.404
C6-C8	1.535
C8-F9	1.392
C8-C10	1.514
C10-C11	1.536
C11-C12	1.530
C11-C13	1.534
C11-C14	1.502
C14:C15	1.354
C15:O16	1.335
O16:N17	1.424
N17:N18	1.254
C5:N19	1.324
N19:C20	1.344
C20:C21	1.384
C21-P22	1.830
P22-C23	1.834
P22-C24	1.840
C21:C3	1.417
N18:C14	1.383
C1-H25	1.087
C1-H26	1.085
C1-H27	1.085
C6-H28	1.093
O7-H29	0.968
C8-H30	1.090
C10-H31	1.093
C10-H32	1.092
C12-H33	1.091
C12-H34	1.089
C12-H35	1.089
C13-H36	1.091
C13-H37	1.089
C13-H38	1.090
C15-H39	1.075
C20-H40	1.081
C23-H41	1.090
C23-H42	1.089
C23-H43	1.089
C24-H44	1.090
C24-H45	1.088
C24-H46	1.090

angle	value (degrees)
C1-S2-C3	100.9
S2-C3-N4	118.2
S2-C3-C21	119.2
N4-C3-C21	122.6
C3-N4-C5	116.8
N4-C5-C6	117.2
N4-C5-N19	126.3
C6-C5-N19	116.4
C5-C6-O7	111.1
C5-C6-C8	112.1
O7-C6-C8	108.0
C6-C8-F9	108.5
C6-C8-C10	113.2
F9-C8-C10	111.0

CSc1nc([C@@H](OC(F)(F)F)[C@@H](O)C(C)C)[nH]c1S(C)(=O)=O

bond	length (Å)
C1-S2	1.802
S2-C3	1.743
C3:N4	1.368
N4:C5	1.324
C5-C6	1.491
C6-O7	1.443
O7-C8	1.341
C8-F9	1.336
C8-F10	1.339
C8-F11	1.320
C6-C12	1.522
C12-O13	1.422
C12-C14	1.529
C14-C15	1.525
C14-C16	1.526
C5:N17	1.344
N17:C18	1.374
C18-S19	1.733
S19-C20	1.763
S19=O21	1.430
S19=O22	1.435
C18:C3	1.380
C1-H23	1.085
C1-H24	1.086
C1-H25	1.087
C6-H26	1.087
C12-H27	1.096
O13-H28	0.958
C14-H29	1.094
C15-H30	1.089
C15-H31	1.090
C15-H32	1.092
C16-H33	1.092
C16-H34	1.089
C16-H35	1.089
N17-H36	1.009
C20-H37	1.088
C20-H38	1.088
C20-H39	1.086

angle	value (degrees)
C1-S2-C3	99.1
S2-C3-N4	123.8
S2-C3-C18	126.6
N4-C3-C18	109.6
C3-N4-C5	105.4
N4-C5-C6	123.9
N4-C5-N17	112.3
C6-C5-N17	123.8
C5-C6-O7	111.6
C5-C6-C12	112.7
O7-C6-C12	105.8
C6-O7-C8	115.8
O7-C8-F9	112.9
O7-C8-F10	112.4

CSc1nc([C@@H](OC(F)(F)F)[C@H](O)C(C)C)[nH]c1S(C)(=O)=O

bond	length (Å)
C1-S2	1.801
S2-C3	1.742
C3:N4	1.367
N4:C5	1.325
C5-C6	1.491
C6-O7	1.450
O7-C8	1.344
C8-F9	1.321
C8-F10	1.329
C8-F11	1.340
C6-C12	1.527
C12-O13	1.424
C12-C14	1.527
C14-C15	1.526
C14-C16	1.525
C5:N17	1.346
N17:C18	1.374
C18-S19	1.733
S19-C20	1.764
S19=O21	1.435
S19=O22	1.429
C18:C3	1.382
C1-H23	1.085
C1-H24	1.086
C1-H25	1.087
C6-H26	1.087
C12-H27	1.093
O13-H28	0.963
C14-H29	1.095
C15-H30	1.088
C15-H31	1.092
C15-H32	1.089
C16-H33	1.092
C16-H34	1.087
C16-H35	1.089
N17-H36	1.010
C20-H37	1.086
C20-H38	1.088
C20-H39	1.088

angle	value (degrees)
C1-S2-C3	99.0
S2-C3-N4	123.8
S2-C3-C18	126.6
N4-C3-C18	109.6
C3-N4-C5	105.5
N4-C5-C6	123.8
N4-C5-N17	112.1
C6-C5-N17	124.1
C5-C6-O7	111.3
C5-C6-C12	112.8
O7-C6-C12	104.7
C6-O7-C8	116.7
O7-C8-F9	107.8
O7-C8-F10	113.0

CSc1nc(C)c(CCOc2ccnc(CCO)c2)cc1Cl

bond	length (Å)
C1-S2	1.797
S2-C3	1.751
C3:N4	1.330
N4:C5	1.340
C5-C6	1.502
C5:C7	1.399
C7-C8	1.503
C8-C9	1.530
C9-O10	1.427
O10-C11	1.358
C11:C12	1.394
C12:C13	1.386
C13:N14	1.335
N14:C15	1.341
C15-C16	1.508
C16-C17	1.521
C17-O18	1.413
C15:C19	1.390
C7:C20	1.393
C20:C21	1.378
C21-Cl22	1.725
C21:C3	1.402
C19:C11	1.390
C1-H23	1.088
C1-H24	1.086
C1-H25	1.085
C6-H26	1.086
C6-H27	1.089
C6-H28	1.091
C8-H29	1.092
C8-H30	1.089
C9-H31	1.090
C9-H32	1.088
C12-H33	1.078
C13-H34	1.083
C16-H35	1.092
C16-H36	1.094
C17-H37	1.095
C17-H38	1.089
O18-H39	0.967
C19-H40	1.081
C20-H41	1.083

angle	value (degrees)
C1-S2-C3	100.3
S2-C3-N4	119.7
S2-C3-C21	119.3
N4-C3-C21	121.1
C3-N4-C5	120.0
N4-C5-C6	115.8
N4-C5-C7	122.2
C6-C5-C7	122.1
C5-C7-C8	122.4
C5-C7-C20	117.5
C8-C7-C20	119.7
C7-C8-C9	111.4
C8-C9-O10	111.8
C9-O10-C11	119.8

CSc1nc(C)nc(CO)c1Br

bond	length (Å)
C1-S2	1.798
S2-C3	1.743
C3:N4	1.334
N4:C5	1.334
C5-C6	1.495
C5:N7	1.334
N7:C8	1.336
C8-C9	1.506
C9-O10	1.400
C8:C11	1.384
C11-Br12	1.878
C11:C3	1.398
C1-H13	1.087
C1-H14	1.085
C1-H15	1.085
C6-H16	1.086
C6-H17	1.091
C6-H18	1.086
C9-H19	1.094
C9-H20	1.094
O10-H21	0.967

angle	value (degrees)
C1-S2-C3	100.2
S2-C3-N4	119.5
S2-C3-C11	119.9
N4-C3-C11	120.7
C3-N4-C5	117.5
N4-C5-C6	117.2
N4-C5-N7	125.4
C6-C5-N7	117.5
C5-N7-C8	117.7
N7-C8-C9	116.1
N7-C8-C11	120.8
C9-C8-C11	123.0
C8-C9-O10	112.0
C8-C11-Br12	121.0

CSc1nc(C)ncc1C(=O)O

bond	length (Å)
C1-S2	1.799
S2-C3	1.743
C3:N4	1.335
N4:C5	1.336
C5-C6	1.494
C5:N7	1.337
N7:C8	1.332
C8:C9	1.388
C9-C10	1.471
C10=O11	1.206
C10-O12	1.350
C9:C3	1.411
C1-H13	1.088
C1-H14	1.085
C1-H15	1.085
C6-H16	1.091
C6-H17	1.086
C6-H18	1.086
C8-H19	1.081
O12-H20	0.965

angle	value (degrees)
C1-S2-C3	99.9
S2-C3-N4	117.9
S2-C3-C9	121.9
N4-C3-C9	120.2
C3-N4-C5	118.2
N4-C5-C6	116.6
N4-C5-N7	126.1
C6-C5-N7	117.2
C5-N7-C8	115.5
N7-C8-C9	123.6
C8-C9-C10	121.4
C8-C9-C3	116.4
C10-C9-C3	122.3
C9-C10-O11	124.8